**Isomers (computed, isolated molecules, 298.15 K, ±1.1 kJ/mol)**

**C12H10ClNO**

isomer	relative enthalpy (kJ/mol)
N#CC/C=C\[C@@H](C=O)c1ccc(Cl)cc1	1
N#CC/C=C/[C@@H](C=O)c1ccc(Cl)cc1	0

**C9H8N4O8**

isomer	relative enthalpy (kJ/mol)
O=C(OC[N+](=O)[O-])c1cnc(C(=O)O)c(/C=N\O)c1NO	10
O=C(OC[N+](=O)[O-])c1cnc(C(=O)O)c(/C=N/O)c1NO	0

**C3H5BrFN**

isomer	relative enthalpy (kJ/mol)
FC/N=C\CBr	21
FC/N=C/CBr	0

**C16H15NO**

isomer	relative enthalpy (kJ/mol)
COc1ccc(/N=C\C=C/c2ccccc2)cc1	23
COc1ccc(/N=C/C=C\c2ccccc2)cc1	12
COc1ccc(/N=C\C=C\c2ccccc2)cc1	11
COc1ccc(/N=C/C=C/c2ccccc2)cc1	0